## Bond dissociation enthalpies of OB(O)C(Br)CCCl, computed (gas phase, 298.15 K, from a machine-learned potential, ±0.02 eV)

bond	radicals formed	bond dissociation enthalpy (eV)
B-O	[OH] + O[B]C(Br)CCCl	6.536
C-B	O[B]O + ClCC[CH]Br	4.480
C-Br	OB(O)[CH]CCCl + [Br]	2.906
C-C	OB(O)[CH]Br + [CH2]CCl	3.597
C-C	[CH2]C(Br)B(O)O + [CH2]Cl	3.786
C-Cl	[CH2]CC(Br)B(O)O + [Cl]	3.731
O-H	[O]B(O)C(Br)CCCl + [H]	5.052
C-H	OB(O)[C](Br)CCCl + [H]	3.957
C-H	OB(O)C(Br)[CH]CCl + [H]	4.240
C-H	OB(O)C(Br)C[CH]Cl + [H]	4.254